# Electron affinities of radicals (computed, isolated molecules, 298.15 K, ±0.02 eV)

| radical | anion | electron affinity (eV) |
| --- | --- | --- |
| C[CH]C(=O)C1CCCS1 | C[CH-]C(=O)C1CCCS1 | 1.826 |
| CCC(=O)[C]1CCCS1 | CCC(=O)[C-]1CCCS1 | 1.406 |
| C=C([O])CCC | C=C([O-])CCC | 1.844 |
| [CH2]C(=O)Oc1cccc(C=CC[N+](=O)[O-])c1 | [CH2-]C(=O)Oc1cccc(C=CC[N+](=O)[O-])c1 | 2.435 |
| [O]B(O)c1nnco1 | [O-]B(O)c1nnco1 | 3.766 |
| [CH2]C(=O)NC1CCN(C2CC2)C(=O)C1 | [CH2-]C(=O)NC1CCN(C2CC2)C(=O)C1 | 1.820 |
| CC(=O)[N]C1CCN(C2CC2)C(=O)C1 | CC(=O)[N-]C1CCN(C2CC2)C(=O)C1 | 3.050 |
| CC(=O)NC1[CH]C(=O)N(C2CC2)CC1 | CC(=O)NC1[CH-]C(=O)N(C2CC2)CC1 | 1.907 |
| CC#CC[C](O)S(C)(=O)=O | CC#CC[C-](O)S(C)(=O)=O | 1.594 |
| [CH2]S(=O)(=O)C(O)CC#CC | [CH2-]S(=O)(=O)C(O)CC#CC | 2.591 |
| C=CCC=N[CH]C=O | C=CCC=N[CH-]C=O | 2.004 |